## Calculated isomers (gas phase, 298.15 K)

### C8H18OSi (±0.2 kcal/mol)

| isomer | enthalpy above the lowest of these (kcal/mol) |
| --- | --- |
| CC(C)[C@H]1O[C@H]1[Si](C)(C)C | 1.9 |
| CC(C)[C@H]1O[C@@H]1[Si](C)(C)C | 0.0 |

### C15H23NO2 (±0.3 kcal/mol)

| isomer | enthalpy above the lowest of these (kcal/mol) |
| --- | --- |
| CC(=O)[C@]1(C#N)CCC[C@H]2C[C@H](OC(C)C)C[C@@H]21 | 4.0 |
| CC(=O)[C@]1(C#N)CCC[C@H]2C[C@H](OC(C)C)C[C@H]21 | 3.6 |
| CC(=O)[C@]1(C#N)CCC[C@H]2C[C@@H](OC(C)C)C[C@@H]21 | 3.1 |
| CC(=O)[C@]1(C#N)CCC[C@@H]2C[C@H](OC(C)C)C[C@H]21 | 0.0 |

### C10H10O2 (±0.2 kcal/mol)

| isomer | enthalpy above the lowest of these (kcal/mol) |
| --- | --- |
| O[C@@H]1C=C[C@@H](c2ccco2)C=C1 | 0.0 |
| O[C@@H]1C=C[C@H](c2ccco2)C=C1 | 0.0 |

### C11H18N4O2S2 (±0.3 kcal/mol)

| isomer | enthalpy above the lowest of these (kcal/mol) |
| --- | --- |
| O=S(=O)(N[C@H]1CCCc2[nH]nnc21)[C@@H]1CCCCS1 | 0.0 |
| O=S(=O)(N[C@H]1CCCc2[nH]nnc21)[C@H]1CCCCS1 | 1.1 |

### C6H13B2NO5 (±0.2 kcal/mol)

| isomer | enthalpy above the lowest of these (kcal/mol) |
| --- | --- |
| NC(=O)[C@H]1C[C@@H](B(O)O)C[C@H]1B(O)O | 0.0 |
| NC(=O)[C@H]1C[C@H](B(O)O)C[C@H]1B(O)O | 0.3 |
| NC(=O)[C@H]1C[C@H](B(O)O)C[C@@H]1B(O)O | 2.7 |
| NC(=O)[C@H]1C[C@@H](B(O)O)C[C@@H]1B(O)O | 0.7 |

### C9H12O3 (±0.2 kcal/mol)

| isomer | enthalpy above the lowest of these (kcal/mol) |
| --- | --- |
| C=C(C)COC(=O)/C=C\[C@H]1CO1 | 0.8 |
| C=C(C)COC(=O)/C=C/[C@H]1CO1 | 0.0 |

### C13H14FN5O3 (±0.3 kcal/mol)

| isomer | enthalpy above the lowest of these (kcal/mol) |
| --- | --- |
| COC(=O)[C@H]1CCc2ncc([C@H](O)n3nnnc3F)cc2C1 | 0.1 |
| COC(=O)[C@H]1CCc2ncc([C@@H](O)n3nnnc3F)cc2C1 | 0.0 |

### C8H11NO5S (±0.7 kcal/mol)

| isomer | enthalpy above the lowest of these (kcal/mol) |
| --- | --- |
| CC(=O)C[C@H]1C(=O)NC(=O)[C@@H]1S(C)(=O)=O | 0.0 |
| NS(=O)(=O)[C@H]1C[C@]2(C=O)[C@H](C(=O)O)C[C@H]12 | 46.0 |
| C[C@H](CC(=O)O)c1ccc(S(N)(=O)=O)o1 | 24.5 |